Calculated interaction energies of C=C[P@@H]CS and Fc1ccccc1, S···C (gas phase, molecules kept rigid in the shapes that they have in contact, zero with the same shapes far apart, machine-learned potential, ±0.004 eV)

| distance (Å) | interaction energy (eV) |
| --- | --- |
| 3.30 | -0.092 |
| 3.50 | -0.182 |
| 3.70 | -0.202 |
| 3.90 | -0.191 |
| 4.10 | -0.168 |
| 4.40 | -0.130 |
| 4.70 | -0.097 |
| 5.20 | -0.059 |
| 5.70 | -0.037 |
| 6.70 | -0.016 |
| 7.70 | -0.008 |
| 9.70 | -0.003 |